# Effects of one substituent (calculated, isolated molecules, 298.15 K, from a machine-learned potential, ±3 kJ/mol)

## Bond dissociation enthalpy

substituent: molecule | product | bond dissociation enthalpy (kJ/mol)
mercapto: O=C(NC(S)Cc1ccccc1)c1ccccc1 | [NH]C(=O)c1ccccc1 + S[CH]Cc1ccccc1 | 377.6
amino: NC(Cc1ccccc1)NC(=O)c1ccccc1 | N[CH]Cc1ccccc1 + [NH]C(=O)c1ccccc1 | 387.5
chloro: O=C(NC(Cl)Cc1ccccc1)c1ccccc1 | [NH]C(=O)c1ccccc1 + Cl[CH]Cc1ccccc1 | 398.9
bromo: O=C(NC(Br)Cc1ccccc1)c1ccccc1 | [NH]C(=O)c1ccccc1 + Br[CH]Cc1ccccc1 | 403.2
methyl: CC(Cc1ccccc1)NC(=O)c1ccccc1 | C[CH]Cc1ccccc1 + [NH]C(=O)c1ccccc1 | 404.1
H: O=C(NCCc1ccccc1)c1ccccc1 | [NH]C(=O)c1ccccc1 + [CH2]Cc1ccccc1 | 404.9
hydroxy: O=C(NC(O)Cc1ccccc1)c1ccccc1 | [NH]C(=O)c1ccccc1 + O[CH]Cc1ccccc1 | 410.3
fluoro: O=C(NC(F)Cc1ccccc1)c1ccccc1 | [NH]C(=O)c1ccccc1 + F[CH]Cc1ccccc1 | 424.0

substituent: molecule | product | bond dissociation enthalpy (kJ/mol)
methylsulfonyl: C=CC(CN)CS(C)(=O)=O | C=C[CH]CS(C)(=O)=O + [CH2]N | 276.7
H: C=CC(C)CN | C=C[CH]C + [CH2]N | 281.2
2-oxopropyl: C=CC(CN)CCC(C)=O | C=C[CH]CCC(C)=O + [CH2]N | 285.2
allyl: C=CCCC(C=C)CN | C=C[CH]CCC=C + [CH2]N | 285.9
4-nitrophenyl: C=CC(CN)Cc1ccc([N+](=O)[O-])cc1 | C=C[CH]Cc1ccc([N+](=O)[O-])cc1 + [CH2]N | 287.6
carbamoyl: C=CC(CN)CC(N)=O | C=C[CH]CC(N)=O + [CH2]N | 288.6

## Deprotonation enthalpy

substituent: molecule | product | deprotonation enthalpy (kJ/mol)
carbamoyl: NC(=O)c1cccc(S(=O)(=O)NCC(=O)O)c1 | NC(=O)c1cccc(S(=O)(=O)N[CH-]C(=O)O)c1 | 1400.4
methylsulfonyl: CS(=O)(=O)c1cccc(S(=O)(=O)NCC(=O)O)c1 | CS(=O)(=O)c1cccc(S(=O)(=O)N[CH-]C(=O)O)c1 | 1413.6
nitro: O=C(O)CNS(=O)(=O)c1cccc([N+](=O)[O-])c1 | O=C(O)[CH-]NS(=O)(=O)c1cccc([N+](=O)[O-])c1 | 1417.0
acetamido: CC(=O)Nc1cccc(S(=O)(=O)NCC(=O)O)c1 | CC(=O)Nc1cccc(S(=O)(=O)N[CH-]C(=O)O)c1 | 1425.2
acetyl: CC(=O)c1cccc(S(=O)(=O)NCC(=O)O)c1 | CC(=O)c1cccc(S(=O)(=O)N[CH-]C(=O)O)c1 | 1426.4
cyano: N#Cc1cccc(S(=O)(=O)NCC(=O)O)c1 | N#Cc1cccc(S(=O)(=O)N[CH-]C(=O)O)c1 | 1427.5
formyl: O=Cc1cccc(S(=O)(=O)NCC(=O)O)c1 | O=Cc1cccc(S(=O)(=O)N[CH-]C(=O)O)c1 | 1428.9
trifluoromethyl: O=C(O)CNS(=O)(=O)c1cccc(C(F)(F)F)c1 | O=C(O)[CH-]NS(=O)(=O)c1cccc(C(F)(F)F)c1 | 1437.3
chloro: O=C(O)CNS(=O)(=O)c1cccc(Cl)c1 | O=C(O)[CH-]NS(=O)(=O)c1cccc(Cl)c1 | 1439.6
mercapto: O=C(O)CNS(=O)(=O)c1cccc(S)c1 | O=C(O)[CH-]NS(=O)(=O)c1cccc(S)c1 | 1440.4
carboxy: O=C(O)CNS(=O)(=O)c1cccc(C(=O)O)c1 | O=C(O)[CH-]NS(=O)(=O)c1cccc(C(=O)O)c1 | 1441.9
methylthio: CSc1cccc(S(=O)(=O)NCC(=O)O)c1 | CSc1cccc(S(=O)(=O)N[CH-]C(=O)O)c1 | 1442.9
methoxy: COc1cccc(S(=O)(=O)NCC(=O)O)c1 | COc1cccc(S(=O)(=O)N[CH-]C(=O)O)c1 | 1443.0
aminomethyl: NCc1cccc(S(=O)(=O)NCC(=O)O)c1 | NCc1cccc(S(=O)(=O)N[CH-]C(=O)O)c1 | 1443.5
bromo: O=C(O)CNS(=O)(=O)c1cccc(Br)c1 | O=C(O)[CH-]NS(=O)(=O)c1cccc(Br)c1 | 1445.3
methoxycarbonyl: COC(=O)c1cccc(S(=O)(=O)NCC(=O)O)c1 | COC(=O)c1cccc(S(=O)(=O)N[CH-]C(=O)O)c1 | 1446.6
tert-butyl: CC(C)(C)c1cccc(S(=O)(=O)NCC(=O)O)c1 | CC(C)(C)c1cccc(S(=O)(=O)N[CH-]C(=O)O)c1 | 1447.5
fluoro: O=C(O)CNS(=O)(=O)c1cccc(F)c1 | O=C(O)[CH-]NS(=O)(=O)c1cccc(F)c1 | 1448.0
ethynyl: C#Cc1cccc(S(=O)(=O)NCC(=O)O)c1 | C#Cc1cccc(S(=O)(=O)N[CH-]C(=O)O)c1 | 1450.3
ethyl: CCc1cccc(S(=O)(=O)NCC(=O)O)c1 | CCc1cccc(S(=O)(=O)N[CH-]C(=O)O)c1 | 1451.7
hydroxy: O=C(O)CNS(=O)(=O)c1cccc(O)c1 | O=C(O)[CH-]NS(=O)(=O)c1cccc(O)c1 | 1452.1
vinyl: C=Cc1cccc(S(=O)(=O)NCC(=O)O)c1 | C=Cc1cccc(S(=O)(=O)N[CH-]C(=O)O)c1 | 1455.6
isopropyl: CC(C)c1cccc(S(=O)(=O)NCC(=O)O)c1 | CC(C)c1cccc(S(=O)(=O)N[CH-]C(=O)O)c1 | 1455.7
H: O=C(O)CNS(=O)(=O)c1ccccc1 | O=C(O)[CH-]NS(=O)(=O)c1ccccc1 | 1458.7
methyl: Cc1cccc(S(=O)(=O)NCC(=O)O)c1 | Cc1cccc(S(=O)(=O)N[CH-]C(=O)O)c1 | 1458.9
acetoxy: CC(=O)Oc1cccc(S(=O)(=O)NCC(=O)O)c1 | CC(=O)Oc1cccc(S(=O)(=O)N[CH-]C(=O)O)c1 | 1459.1
cyclopropyl: O=C(O)CNS(=O)(=O)c1cccc(C2CC2)c1 | O=C(O)[CH-]NS(=O)(=O)c1cccc(C2CC2)c1 | 1459.3
dimethylamino: CN(C)c1cccc(S(=O)(=O)NCC(=O)O)c1 | CN(C)c1cccc(S(=O)(=O)N[CH-]C(=O)O)c1 | 1459.8
hydroxymethyl: O=C(O)CNS(=O)(=O)c1cccc(CO)c1 | O=C(O)[CH-]NS(=O)(=O)c1cccc(CO)c1 | 1459.9
amino: Nc1cccc(S(=O)(=O)NCC(=O)O)c1 | Nc1cccc(S(=O)(=O)N[CH-]C(=O)O)c1 | 1464.3